Computed bond lengths and angles of C=CC[SiH2]CCCO (gas phase, atoms numbered as in the SMILES, hydrogens last)

bond: length (Å)
C1=C2: 1.335
C2-C3: 1.494
C3-Si4: 1.886
Si4-C5: 1.873
C5-C6: 1.531
C6-C7: 1.519
C7-O8: 1.418

angle: value (degrees)
C1-C2-C3: 125.0
C2-C3-Si4: 112.8
C3-Si4-C5: 115.2
Si4-C5-C6: 117.6
C5-C6-C7: 114.0
C6-C7-O8: 112.7